Computed electron affinities of radicals (gas phase, 298.15 K, machine-learned potential, ±0.5 kcal/mol):

| radical | anion | electron affinity (kcal/mol) |
| --- | --- | --- |
| N#C[CH]C(O)CCN | N#C[CH-]C(O)CCN | 41.9 |
| N#CCC([O])CCN | N#CCC([O-])CCN | 64.7 |